## Geometry and vibrations (calculated, isolated molecules, Å, at the energy minimum)

### CN[C@H]1CO[C@H](NN)[C@@H]1NCNc1c[nH]nn1, C8H18N8O

35
CN[C@H]1CO[C@H](NN)[C@@H]1NCNc1c[nH]nn1 C8H18N8O
C 3.507 -1.049 -2.062
N 2.054 -1.028 -1.948
C 1.546 0.171 -1.319
C 1.690 1.496 -2.061
O 0.731 2.356 -1.464
C -0.380 1.587 -0.964
N -0.719 1.956 0.378
N 0.354 1.905 1.315
C 0.039 0.108 -1.118
N -0.315 -0.743 -0.003
C -1.710 -1.165 -0.027
N -1.964 -2.040 1.086
C -2.252 -1.448 2.308
C -2.033 -0.161 2.738
N -2.493 -0.191 4.015
N -2.963 -1.389 4.355
N -2.818 -2.166 3.312
H 3.938 -1.020 -1.063
H 3.922 -0.213 -2.636
H 3.819 -1.978 -2.534
H 1.634 -1.131 -2.864
H 2.023 0.257 -0.340
H 1.480 1.354 -3.129
H 2.668 1.963 -1.956
H -1.255 1.820 -1.575
H -1.084 2.898 0.391
H 1.193 2.282 0.881
H 0.513 0.918 1.488
H -0.397 -0.257 -2.064
H 0.263 -1.577 -0.049
H -2.325 -0.259 0.011
H -1.957 -1.710 -0.946
H -2.578 -2.812 0.889
H -1.620 0.713 2.268
H -2.508 0.551 4.690

Frequencies (harmonic, cm-1): 34, 52, 63, 74, 91, 98, 138, 154, 180, 203, 226, 238, 266, 270, 310, 336, 374, 422, 457, 479, 512, 538, 549, 561, 623, 666, 687, 725, 739, 749, 780, 798, 828, 846, 898, 936, 958, 989, 996, 1018, 1026, 1054, 1073, 1081, 1092, 1104, 1131, 1133, 1146, 1157, 1166, 1188, 1196, 1223, 1234, 1240, 1274, 1282, 1306, 1312, 1314, 1322, 1348, 1350, 1369, 1390, 1401, 1422, 1434, 1463, 1467, 1491, 1498, 1505, 1521, 1525, 1526, 1528, 1544, 1638, 1685, 2910, 2976, 2981, 2992, 3024, 3046, 3051, 3083, 3107, 3130, 3282, 3435, 3492, 3509, 3531, 3551, 3618, 3676
Zero-point energy: 189.3 kcal/mol
Entropy at 298.15 K (vibrations below 60 cm^-1 counted as 60): 542.9 J/(mol K)
Rotational constants (GHz): 0.891, 0.246, 0.215

### CN[C@H]1CO[C@@H](NN)[C@H]1NCNc1c[nH]nn1, C8H18N8O

35
CN[C@H]1CO[C@@H](NN)[C@H]1NCNc1c[nH]nn1 C8H18N8O
C 1.868 -1.856 0.467
N 2.227 -0.446 0.429
C 1.395 0.381 1.266
C 1.845 1.831 1.312
O 0.766 2.531 1.916
C -0.456 1.773 1.765
N -1.503 2.551 1.180
N -1.749 3.781 1.867
C -0.103 0.540 0.925
N -0.293 0.802 -0.494
C -1.529 0.303 -1.045
N -1.662 -1.157 -0.968
C -0.926 -1.897 -1.876
C -1.072 -3.202 -2.294
N -0.014 -3.383 -3.123
N 0.737 -2.294 -3.225
N 0.187 -1.379 -2.465
H 0.814 -2.051 0.239
H 2.480 -2.401 -0.247
H 2.078 -2.245 1.464
H 2.246 -0.112 -0.525
H 1.449 -0.026 2.280
H 2.739 1.975 1.914
H 2.033 2.205 0.300
H -0.775 1.486 2.771
H -1.227 2.787 0.235
H -2.358 3.572 2.646
H -0.874 4.136 2.241
H -0.686 -0.325 1.250
H 0.462 0.407 -1.039
H -2.362 0.728 -0.491
H -1.578 0.635 -2.084
H -2.611 -1.476 -0.865
H -1.790 -3.970 -2.081
H 0.242 -4.203 -3.643

Frequencies (harmonic, cm-1): 22, 36, 51, 69, 98, 119, 139, 147, 170, 197, 220, 230, 263, 295, 334, 344, 378, 416, 438, 441, 484, 561, 574, 596, 604, 633, 679, 708, 743, 748, 757, 786, 811, 855, 883, 918, 932, 985, 991, 1001, 1028, 1029, 1059, 1063, 1074, 1086, 1118, 1142, 1152, 1165, 1170, 1186, 1192, 1210, 1226, 1254, 1270, 1272, 1305, 1318, 1324, 1329, 1344, 1356, 1367, 1382, 1391, 1409, 1419, 1461, 1470, 1489, 1497, 1500, 1514, 1521, 1526, 1527, 1538, 1635, 1673, 2997, 3011, 3031, 3034, 3041, 3050, 3073, 3111, 3126, 3126, 3293, 3454, 3526, 3531, 3538, 3566, 3611, 3669
Zero-point energy: 189.3 kcal/mol
Entropy at 298.15 K (vibrations below 60 cm^-1 counted as 60): 542.3 J/(mol K)
Rotational constants (GHz): 0.902, 0.281, 0.233

### CN[C@H]1CO[C@@H](NN)[C@@H]1NCNc1c[nH]nn1, C8H18N8O

35
CN[C@H]1CO[C@@H](NN)[C@@H]1NCNc1c[nH]nn1 C8H18N8O
C 0.292 2.396 -1.292
N 0.369 2.378 0.168
C -0.710 1.661 0.853
C -2.160 1.992 0.430
O -2.649 0.864 -0.283
C -2.063 -0.273 0.362
N -2.173 -1.461 -0.423
N -1.759 -1.345 -1.782
C -0.626 0.154 0.608
N -0.031 -0.594 1.703
C 1.366 -0.264 1.941
N 2.228 -0.154 0.764
C 2.189 -1.225 -0.116
C 2.393 -2.567 0.116
N 2.229 -3.127 -1.107
N 1.952 -2.220 -2.040
N 1.912 -1.057 -1.439
H 1.043 3.090 -1.665
H 0.529 1.413 -1.695
H -0.684 2.702 -1.683
H 0.394 3.329 0.510
H -0.589 1.859 1.918
H -2.778 2.161 1.318
H -2.234 2.864 -0.216
H -2.571 -0.462 1.315
H -3.129 -1.785 -0.430
H -1.930 -0.399 -2.110
H -0.764 -1.518 -1.831
H -0.091 -0.000 -0.334
H -0.116 -1.580 1.482
H 1.771 -1.016 2.616
H 1.425 0.700 2.441
H 2.033 0.715 0.277
H 2.642 -3.135 0.992
H 2.289 -4.094 -1.369

Frequencies (harmonic, cm-1): 29, 42, 50, 65, 97, 113, 134, 148, 185, 212, 232, 255, 287, 304, 326, 376, 397, 424, 444, 499, 527, 560, 574, 621, 659, 672, 710, 724, 727, 777, 787, 798, 807, 849, 863, 932, 977, 981, 987, 1004, 1015, 1040, 1047, 1063, 1075, 1091, 1094, 1127, 1138, 1166, 1175, 1183, 1192, 1201, 1220, 1262, 1265, 1277, 1287, 1298, 1318, 1329, 1345, 1363, 1374, 1386, 1400, 1423, 1445, 1466, 1480, 1489, 1495, 1504, 1509, 1522, 1527, 1533, 1547, 1626, 1687, 3002, 3008, 3012, 3044, 3070, 3072, 3090, 3108, 3122, 3127, 3293, 3464, 3501, 3504, 3534, 3554, 3570, 3670
Zero-point energy: 190.0 kcal/mol
Entropy at 298.15 K (vibrations below 60 cm^-1 counted as 60): 535.6 J/(mol K)
Rotational constants (GHz): 0.691, 0.378, 0.329

### CN[C@H]1CO[C@H]1SC(C)C, C7H15NOS

25
CN[C@H]1CO[C@H]1SC(C)C C7H15NOS
C -1.315 -1.993 -2.349
N -2.046 -1.113 -1.447
C -1.559 0.231 -1.440
C -2.246 1.213 -0.491
O -0.968 1.766 -0.093
C -0.265 0.666 -0.685
S 0.266 -0.580 0.507
C 1.327 0.458 1.562
C 2.613 0.869 0.865
C 1.608 -0.331 2.832
H -1.466 -1.656 -3.374
H -1.714 -3.002 -2.266
H -0.238 -2.029 -2.152
H -2.035 -1.486 -0.506
H -1.532 0.604 -2.463
H -2.898 1.970 -0.919
H -2.739 0.713 0.345
H 0.584 1.019 -1.268
H 0.732 1.340 1.801
H 3.209 1.496 1.531
H 2.419 1.439 -0.042
H 3.201 -0.010 0.601
H 0.686 -0.604 3.341
H 2.218 0.265 3.510
H 2.157 -1.245 2.601

Frequencies (harmonic, cm-1): 30, 55, 87, 117, 124, 179, 224, 229, 251, 257, 308, 349, 389, 432, 443, 514, 664, 685, 766, 829, 888, 908, 940, 971, 975, 990, 1005, 1044, 1073, 1079, 1144, 1159, 1162, 1176, 1192, 1212, 1271, 1278, 1283, 1298, 1335, 1363, 1384, 1406, 1421, 1462, 1491, 1494, 1502, 1506, 1511, 1514, 1521, 1532, 2995, 3032, 3035, 3046, 3070, 3078, 3080, 3091, 3104, 3111, 3124, 3125, 3127, 3128, 3524
Zero-point energy: 137.4 kcal/mol
Entropy at 298.15 K (vibrations below 60 cm^-1 counted as 60): 453.8 J/(mol K)
Rotational constants (GHz): 1.874, 0.700, 0.605

### CN[C@H]1CO[C@@H]1SC(C)C, C7H15NOS

25
CN[C@H]1CO[C@@H]1SC(C)C C7H15NOS
C -2.559 2.269 -0.459
N -2.265 1.356 -1.554
C -1.714 0.107 -1.099
C -1.123 -0.752 -2.219
O 0.226 -0.497 -1.760
C -0.265 0.111 -0.552
S -0.089 -0.918 0.908
C 1.728 -1.000 1.002
C 2.337 0.306 1.484
C 2.090 -2.158 1.920
H -2.930 3.208 -0.860
H -3.341 1.834 0.164
H -1.697 2.480 0.185
H -1.619 1.790 -2.202
H -2.436 -0.385 -0.447
H -1.368 -1.812 -2.166
H -1.285 -0.373 -3.227
H 0.195 1.088 -0.396
H 2.064 -1.221 -0.012
H 3.425 0.231 1.485
H 2.004 0.527 2.498
H 2.062 1.143 0.845
H 1.707 -3.101 1.536
H 3.174 -2.232 2.010
H 1.679 -2.000 2.918

Frequencies (harmonic, cm-1): 36, 41, 73, 101, 132, 180, 213, 228, 251, 275, 305, 349, 366, 408, 447, 470, 662, 754, 783, 866, 881, 907, 940, 959, 971, 982, 1026, 1047, 1062, 1079, 1142, 1150, 1160, 1171, 1190, 1199, 1263, 1276, 1284, 1291, 1339, 1361, 1377, 1406, 1421, 1462, 1491, 1494, 1499, 1505, 1506, 1512, 1519, 1528, 2986, 3031, 3034, 3058, 3062, 3065, 3082, 3085, 3103, 3109, 3120, 3121, 3127, 3133, 3511
Zero-point energy: 137.2 kcal/mol
Entropy at 298.15 K (vibrations below 60 cm^-1 counted as 60): 457.1 J/(mol K)
Rotational constants (GHz): 2.090, 0.616, 0.559

### CN[C@H]1CO[C@]2(S(N)(=O)=O)[C@@H](OC(F)(F)F)CC[C@]12N(C)C, C11H20F3N3O4S

42
CN[C@H]1CO[C@]2(S(N)(=O)=O)[C@@H](OC(F)(F)F)CC[C@]12N(C)C C11H20F3N3O4S
C 0.591 -2.021 3.573
N 0.032 -1.070 2.630
C 0.922 -0.804 1.522
C 1.167 -2.003 0.584
O 0.647 -1.666 -0.712
C -0.153 -0.504 -0.655
S -1.880 -1.096 -0.509
N -2.085 -2.018 -1.836
O -1.867 -2.002 0.597
O -2.816 -0.031 -0.588
C 0.197 0.210 -1.978
O -0.945 0.865 -2.567
C -0.944 0.905 -3.902
F -1.116 -0.316 -4.446
F -1.938 1.671 -4.302
F 0.197 1.381 -4.410
C 1.300 1.211 -1.613
C 1.684 0.923 -0.159
C 0.439 0.301 0.540
N -0.467 1.243 1.174
C -0.989 2.288 0.304
C 0.119 1.882 2.347
H 0.869 -2.991 3.137
H -0.133 -2.206 4.363
H 1.486 -1.595 4.030
H -0.863 -1.387 2.283
H 1.872 -0.482 1.957
H 0.646 -2.884 0.955
H 2.221 -2.238 0.440
H -2.164 -1.485 -2.690
H -1.429 -2.785 -1.889
H 0.538 -0.561 -2.664
H 0.886 2.211 -1.718
H 2.147 1.131 -2.291
H 2.006 1.821 0.367
H 2.511 0.214 -0.125
H -0.221 3.018 0.009
H -1.455 1.872 -0.581
H -1.758 2.825 0.856
H 0.948 2.558 2.089
H 0.452 1.133 3.056
H -0.656 2.481 2.823

Frequencies (harmonic, cm-1): 40, 47, 64, 83, 94, 105, 124, 136, 156, 162, 186, 197, 210, 214, 235, 247, 256, 268, 278, 298, 323, 335, 342, 354, 365, 379, 417, 452, 461, 470, 478, 491, 503, 554, 573, 594, 608, 633, 655, 660, 680, 729, 763, 802, 838, 871, 873, 898, 920, 942, 975, 996, 998, 1031, 1043, 1055, 1072, 1077, 1085, 1090, 1110, 1114, 1125, 1150, 1167, 1173, 1180, 1187, 1190, 1210, 1226, 1230, 1240, 1265, 1277, 1283, 1299, 1318, 1328, 1339, 1349, 1351, 1378, 1399, 1416, 1430, 1440, 1462, 1475, 1484, 1498, 1502, 1503, 1508, 1514, 1518, 1521, 1529, 1542, 1593, 2946, 2952, 2963, 3036, 3056, 3059, 3061, 3084, 3090, 3093, 3106, 3111, 3114, 3123, 3139, 3169, 3190, 3537, 3551, 3655
Zero-point energy: 212.5 kcal/mol
Entropy at 298.15 K (vibrations below 60 cm^-1 counted as 60): 627.6 J/(mol K)
Rotational constants (GHz): 0.473, 0.212, 0.192